**Calculated conformers (gas phase, atoms numbered as in the SMILES, hydrogens last, from a machine-learned potential, ±0.4 kJ/mol)**

**CC(=O)NC(=O)/C=C/[C@H](O)C1CC1**

conformer: shape, relative energy (kJ/mol)
1: C1-C2-N4-C5 1°; C2-N4-C5-O6 1°; N4-C5-C7-C8 -178°; C7-C8-C9-O10 3°; C8-C9-O10-H21 -168°, 0.00
2: C1-C2-N4-C5 -2°; C2-N4-C5-O6 -1°; N4-C5-C7-C8 178°; C7-C8-C9-O10 3°; C8-C9-O10-H21 -90°, 5.80
3: C1-C2-N4-C5 -4°; C2-N4-C5-O6 -5°; N4-C5-C7-C8 -26°; C7-C8-C9-O10 0°; C8-C9-O10-H21 -169°, 8.19
4: C1-C2-N4-C5 1°; C2-N4-C5-O6 0°; N4-C5-C7-C8 -179°; C7-C8-C9-O10 11°; C8-C9-O10-H21 -151°, 8.31
5: C1-C2-N4-C5 -1°; C2-N4-C5-O6 0°; N4-C5-C7-C8 177°; C7-C8-C9-O10 -123°; C8-C9-O10-H21 53°, 8.60

**CC(=O)NC(=O)/C=C\[C@H](O)CC#N**

1: C1-C2-N4-C5 3°; C2-N4-C5-O6 0°; N4-C5-C7-C8 -162°; C7-C8-C9-O10 -70°; C8-C9-O10-H21 70°; hydrogen bond O10-H···O6 1.93 Å, 0.00
2: C1-C2-N4-C5 1°; C2-N4-C5-O6 -1°; N4-C5-C7-C8 180°; C7-C8-C9-O10 46°; C8-C9-O10-H21 -59°; hydrogen bond O10-H···O6 1.79 Å, 2.65
3: C1-C2-N4-C5 0°; C2-N4-C5-O6 0°; N4-C5-C7-C8 170°; C7-C8-C9-O10 -159°; C8-C9-O10-H21 175°, 3.20
4: C1-C2-N4-C5 -1°; C2-N4-C5-O6 0°; N4-C5-C7-C8 166°; C7-C8-C9-O10 -151°; C8-C9-O10-H21 -67°, 5.02
5: C1-C2-N4-C5 0°; C2-N4-C5-O6 -1°; N4-C5-C7-C8 -175°; C7-C8-C9-O10 44°; C8-C9-O10-H21 -61°; hydrogen bond O10-H···O6 1.81 Å, 9.58

**CC(=O)NC(=O)/C=C\[C@H](O)CC(=O)O**

1: C1-C2-N4-C5 -179°; C2-N4-C5-O6 176°; N4-C5-C7-C8 165°; C7-C8-C9-O10 -156°; C8-C9-O10-H22 177°; hydrogen bond O10-H···O13 2.09 Å, 0.00
2: C1-C2-N4-C5 1°; C2-N4-C5-O6 1°; N4-C5-C7-C8 -164°; C7-C8-C9-O10 -69°; C8-C9-O10-H22 69°; hydrogen bond O10-H···O6 1.92 Å, 1.10
3: C1-C2-N4-C5 0°; C2-N4-C5-O6 -1°; N4-C5-C7-C8 -180°; C7-C8-C9-O10 47°; C8-C9-O10-H22 -62°; hydrogen bond O10-H···O6 1.81 Å, 2.02
4: C1-C2-N4-C5 -180°; C2-N4-C5-O6 176°; N4-C5-C7-C8 166°; C7-C8-C9-O10 -151°; C8-C9-O10-H22 -67°; hydrogen bond O10-H···O13 2.09 Å, 2.97
5: C1-C2-N4-C5 -1°; C2-N4-C5-O6 -1°; N4-C5-C7-C8 169°; C7-C8-C9-O10 -152°; C8-C9-O10-H22 -73°, 9.19

**CC(=O)NC(=O)/C=C/[C@H](O)CO**

1: C1-C2-N4-C5 0°; C2-N4-C5-O6 0°; N4-C5-C7-C8 176°; C7-C8-C9-O10 4°; C8-C9-O10-H20 -88°; hydrogen bond O10-H···O12 2.22 Å, 0.00
2: C1-C2-N4-C5 0°; C2-N4-C5-O6 0°; N4-C5-C7-C8 -179°; C7-C8-C9-O10 -3°; C8-C9-O10-H20 -81°; hydrogen bond O10-H···O12 2.21 Å, 3.64
3: C1-C2-N4-C5 0°; C2-N4-C5-O6 0°; N4-C5-C7-C8 -176°; C7-C8-C9-O10 -132°; C8-C9-O10-H20 -157°; hydrogen bond O10-H···O12 2.19 Å, 7.83
4: C1-C2-N4-C5 -4°; C2-N4-C5-O6 -5°; N4-C5-C7-C8 -27°; C7-C8-C9-O10 1°; C8-C9-O10-H20 -170°; hydrogen bond O10-H···O12 2.25 Å, 8.36
5: C1-C2-N4-C5 -1°; C2-N4-C5-O6 0°; N4-C5-C7-C8 176°; C7-C8-C9-O10 1°; C8-C9-O10-H20 171°, 10.77

**CC(=O)NC(=O)/C=C/[C@H](O)Oc1ccccc1**

1: C1-C2-N4-C5 1°; C2-N4-C5-O6 -1°; N4-C5-C7-C8 -179°; C7-C8-C9-O10 -15°; C8-C9-O10-H25 -64°, 0.00
2: C1-C2-N4-C5 -1°; C2-N4-C5-O6 0°; N4-C5-C7-C8 179°; C7-C8-C9-O10 -110°; C8-C9-O10-H25 -58°, 2.83
3: C1-C2-N4-C5 -1°; C2-N4-C5-O6 -1°; N4-C5-C7-C8 -180°; C7-C8-C9-O10 118°; C8-C9-O10-H25 -54°, 6.29
4: C1-C2-N4-C5 -3°; C2-N4-C5-O6 -5°; N4-C5-C7-C8 -25°; C7-C8-C9-O10 -111°; C8-C9-O10-H25 -62°, 8.79
5: C1-C2-N4-C5 1°; C2-N4-C5-O6 0°; N4-C5-C7-C8 -178°; C7-C8-C9-O10 -119°; C8-C9-O10-H25 -178°, 10.13

**CC(=O)NC(=O)/C=C\[C@H](O)Oc1ccccc1**

1: C1-C2-N4-C5 0°; C2-N4-C5-O6 0°; N4-C5-C7-C8 -165°; C7-C8-C9-O10 -74°; C8-C9-O10-H25 73°; hydrogen bond O10-H···O6 2.00 Å, 0.00
2: C1-C2-N4-C5 -176°; C2-N4-C5-O6 174°; N4-C5-C7-C8 146°; C7-C8-C9-O10 67°; C8-C9-O10-H25 -55°; hydrogen bond O10-H···O6 1.83 Å, 3.41
3: C1-C2-N4-C5 -175°; C2-N4-C5-O6 174°; N4-C5-C7-C8 144°; C7-C8-C9-O10 68°; C8-C9-O10-H25 -55°; hydrogen bond O10-H···O6 1.84 Å, 3.44
4: C1-C2-N4-C5 0°; C2-N4-C5-O6 -1°; N4-C5-C7-C8 -177°; C7-C8-C9-O10 -156°; C8-C9-O10-H25 170°, 8.80
5: C1-C2-N4-C5 1°; C2-N4-C5-O6 0°; N4-C5-C7-C8 -173°; C7-C8-C9-O10 -119°; C8-C9-O10-H25 173°, 11.65